**Bonds broken and formed (calculated, gas phase, 298.15 K, bond dissociation enthalpies in kcal/mol, from a machine-learned potential, ±0.7 kcal/mol)**

c1ccc(CN2CCC(c3ccccc3)C2)cc1 + hydrogen bromide, Br → BrN1CCC(c2ccccc2)C1 + toluene, Cc1ccccc1: ΔH 19.6 kcal/mol
  broken: N-C in c1ccc(CN2CCC(c3ccccc3)C2)cc1 67.2, Br-H in hydrogen bromide, Br 87.2
  formed: N-Br in BrN1CCC(c2ccccc2)C1 45.3, C-H in toluene, Cc1ccccc1 89.5